Computed conformers (gas phase, atoms numbered as in the SMILES, hydrogens last, ±0.4 kJ/mol):

N#C[C@@](O)(CF)c1ccncc1:

conformer: shape | ΔE (kJ/mol)
1: C2-C3-O4-H13 68°; C2-C3-C5-F6 -65°; C2-C3-C7-C8 147° | 0.00
2: C2-C3-O4-H13 -63°; C2-C3-C5-F6 62°; C2-C3-C7-C8 156° | 6.33
3: C2-C3-O4-H13 64°; C2-C3-C5-F6 -180°; C2-C3-C7-C8 151° | 11.64

N#C[C@@](O)(CN)C(F)F:

1: C2-C3-O4-H10 85°; C2-C3-C5-N6 -71°; C3-C5-N6-H13 83°; C2-C3-C7-F8 -57°; hydrogen bond O4-H···N6 2.10 Å | 0.00
2: C2-C3-O4-H10 84°; C2-C3-C5-N6 -72°; C3-C5-N6-H13 83°; C2-C3-C7-F8 -65°; hydrogen bond O4-H···N6 2.09 Å | 2.87
3: C2-C3-O4-H10 -63°; C2-C3-C5-N6 179°; C3-C5-N6-H13 71°; C2-C3-C7-F8 64° | 5.83
4: C2-C3-O4-H10 -65°; C2-C3-C5-N6 -59°; C3-C5-N6-H13 -56°; C2-C3-C7-F8 -174° | 9.87
5: C2-C3-O4-H10 154°; C2-C3-C5-N6 -170°; C3-C5-N6-H13 146°; C2-C3-C7-F8 53°; hydrogen bond O4-H···N6 2.12 Å | 10.69

N#C[C@@](O)(CN)Cc1ccc(F)cc1:

1: C2-C3-O4-H15 81°; C2-C3-C5-N6 -67°; C3-C5-N6-H18 81°; C2-C3-C7-C8 -173°; C3-C7-C8-C9 104°; hydrogen bond O4-H···N6 2.12 Å | 0.00
2: C2-C3-O4-H15 80°; C2-C3-C5-N6 -68°; C3-C5-N6-H18 81°; C2-C3-C7-C8 -65°; C3-C7-C8-C9 -99°; hydrogen bond O4-H···N6 2.11 Å | 0.15
3: C2-C3-O4-H15 79°; C2-C3-C5-N6 -68°; C3-C5-N6-H18 -159°; C2-C3-C7-C8 59°; C3-C7-C8-C9 -96°; hydrogen bond O4-H···N6 2.13 Å | 1.42
4: C2-C3-O4-H15 140°; C2-C3-C5-N6 -155°; C3-C5-N6-H18 151°; C2-C3-C7-C8 -174°; C3-C7-C8-C9 101°; hydrogen bond O4-H···N6 1.95 Å | 6.42
5: C2-C3-O4-H15 156°; C2-C3-C5-N6 -170°; C3-C5-N6-H18 150°; C2-C3-C7-C8 -68°; C3-C7-C8-C9 75°; hydrogen bond O4-H···N6 2.14 Å | 8.63

N#C[C@@](O)(CN)Cc1cccs1:

1: C2-C3-O4-H13 81°; C2-C3-C5-N6 -69°; C3-C5-N6-H16 -159°; C2-C3-C7-C8 -64°; C3-C7-C8-C9 77°; hydrogen bond O4-H···N6 2.10 Å | 0.00
2: C2-C3-O4-H13 82°; C2-C3-C5-N6 -68°; C3-C5-N6-H16 -159°; C2-C3-C7-C8 -173°; C3-C7-C8-C9 -69°; hydrogen bond O4-H···N6 2.11 Å | 0.96
3: C2-C3-O4-H13 81°; C2-C3-C5-N6 -68°; C3-C5-N6-H16 -159°; C2-C3-C7-C8 -68°; C3-C7-C8-C9 -102°; hydrogen bond O4-H···N6 2.11 Å | 2.92
4: C2-C3-O4-H13 157°; C2-C3-C5-N6 -171°; C3-C5-N6-H16 -92°; C2-C3-C7-C8 -66°; C3-C7-C8-C9 75°; hydrogen bond O4-H···N6 2.14 Å | 5.55
5: C2-C3-O4-H13 -69°; C2-C3-C5-N6 -59°; C3-C5-N6-H16 64°; C2-C3-C7-C8 64°; C3-C7-C8-C9 -87° | 5.63